# Reaction energies, computed (isolated molecules, 298.15 K, machine-learned potential, ±1 kcal/mol)

| reaction | type | heat of reaction (kcal/mol) |
| --- | --- | --- |
| COc1c(C(F)F)ccnc1C(O)(C(=O)O)C1CS1 ⇌ COc1c(C(F)F)ccnc1C(C(=O)O)=C1CS1 + O (water) | loss of water | 12.2 |
| COc1c(C(F)F)ccnc1C(O)(C(=O)O)C1CS1 + CO (methanol) ⇌ COC(=O)C(O)(c1nccc(C(F)F)c1OC)C1CS1 + O (water) | esterification with methanol | -4.2 |
| COc1c(C)ccc(OC(C)(C(F)F)C(F)F)c1NN + O[N+](=O)[O-] (nitric acid) ⇌ COc1c(C)cc([N+](=O)[O-])c(OC(C)(C(F)F)C(F)F)c1NN + O (water) | nitration of the aromatic ring with nitric acid | -25.1 |
| COc1c(C)ccc(OC(C)(C(F)F)C(F)F)c1NN + O[N+](=O)[O-] (nitric acid) ⇌ COc1c(C)c([N+](=O)[O-])cc(OC(C)(C(F)F)C(F)F)c1NN + O (water) | nitration of the aromatic ring with nitric acid | -27.7 |
| COc1c(CN)ccc2c1CC(OC)([N+](=O)[O-])OC(C#N)O2 + O[N+](=O)[O-] (nitric acid) ⇌ COc1c2c(cc([N+](=O)[O-])c1CN)OC(C#N)OC(OC)([N+](=O)[O-])C2 + O (water) | nitration of the aromatic ring with nitric acid | -26.5 |
| COc1c(CN)ccc2c1CC(OC)([N+](=O)[O-])OC(C#N)O2 + ClCl (chlorine) ⇌ COC1([N+](=O)[O-])Cc2c(ccc(CN)c2OCCl)OC(C#N)O1 + Cl (hydrogen chloride) | chlorination of a saturated carbon | -29.8 |
| COc1c(Cl)nc(C(C)(C)C)c2c1C(S)O2 + ClCl (chlorine) ⇌ COc1c(Cl)nc(C(C)(C)CCl)c2c1C(S)O2 + Cl (hydrogen chloride) | chlorination of a saturated carbon | -29.3 |
| COc1c(F)ccc(C(C)(C)C)c1C(F)(F)F + ClCl (chlorine) ⇌ COc1c(F)cc(Cl)c(C(C)(C)C)c1C(F)(F)F + Cl (hydrogen chloride) | chlorination of the aromatic ring | -19.1 |
| COc1c(F)ccc(C(C)(C)C)c1C(F)(F)F + C (methane) ⇌ CC (ethane) + COc1c(F)ccc(C(C)C)c1C(F)(F)F | exchange of groups with methane | -3.5 |
| COc1c(F)ccn1C#N + O (water) ⇌ COc1c(F)ccn1C(N)=O | addition of water to the C≡N bond | -35.2 |
| COc1c(F)ccn1C#N + O[N+](=O)[O-] (nitric acid) ⇌ COc1c(F)c([N+](=O)[O-])cn1C#N + O (water) | nitration of the aromatic ring with nitric acid | -22.7 |